# Conformers, calculated (gas phase, atoms numbered as in the SMILES, hydrogens last, ±0.4 kJ/mol)

## C1CS[C@@H]2CS[C@@H]3CCNC[C@@]32C1

{"conformer": "1", "shape": "C5 on C4 equatorial; C11 on C12 axial; C7 on C12 equatorial; S6 on C7 axial; C13 on C12 axial; C4 on C12 equatorial", "energy_above_the_lowest_kj_per_mol": 0.00}
{"conformer": "2", "shape": "differs in other angles", "energy_above_the_lowest_kj_per_mol": 19.16}
{"conformer": "3", "shape": "differs in other angles", "energy_above_the_lowest_kj_per_mol": 24.78}

## C1CS[C@@H]2CS[C@H]3CCNC[C@@]32C1

{"conformer": "1", "shape": "C5 on C4 equatorial; C11 on C12 axial; C7 on C12 equatorial; S6 on C7 equatorial; C13 on C12 axial; C4 on C12 equatorial", "energy_above_the_lowest_kj_per_mol": 0.00}
{"conformer": "2", "shape": "C5 on C4 equatorial; C11 on C12 axial; C7 on C12 equatorial; S6 on C7 equatorial; C13 on C12 axial; C4 on C12 equatorial", "energy_above_the_lowest_kj_per_mol": 3.16}
{"conformer": "3", "shape": "differs in other angles", "energy_above_the_lowest_kj_per_mol": 10.41}
{"conformer": "4", "shape": "differs in other angles", "energy_above_the_lowest_kj_per_mol": 25.51}

## CSC(=C=O)C[S@@](C)=O

{"conformer": "1", "shape": "C1-S2-C3-C4 -97°; S2-C3-C6-S7 -94°; C3-C6-S7-C8 -60°", "energy_above_the_lowest_kj_per_mol": 0.00}
{"conformer": "2", "shape": "C1-S2-C3-C4 96°; S2-C3-C6-S7 98°; C3-C6-S7-C8 -177°", "energy_above_the_lowest_kj_per_mol": 1.86}
{"conformer": "3", "shape": "C1-S2-C3-C4 -98°; S2-C3-C6-S7 76°; C3-C6-S7-C8 73°", "energy_above_the_lowest_kj_per_mol": 5.28}